## Conformers of CO[C@@H]1C[C@@H]1C(C)=O (computed, isolated molecules, atoms numbered as in the SMILES, hydrogens last, machine-learned potential, ±0.4 kJ/mol)

conformer: shape | energy above the lowest (kJ/mol)
1: C1-O2-C3-C4 153°; C4-C5-C6-C7 -16° | 0.00
2: C1-O2-C3-C4 -77°; C4-C5-C6-C7 -173° | 2.08
3: C1-O2-C3-C4 -83°; C4-C5-C6-C7 -16° | 4.77